## Conformers of Cc1c(CNS(=O)(=O)c2ccno2)ccc(O)c1/C(=N/O)B(O)O (calculated, gas phase, atoms numbered as in the SMILES, hydrogens last, ±0.004 eV)

conformer  shape                                                                                                                                                               energy above the lowest (eV)
1          C2-C3-C4-N5 111°; C3-C4-N5-S6 -77°; C4-N5-S6-O7 -48°; N5-S6-C9-C10 66°; C15-C16-O17-H35 167°; hydrogen bond O17-H···N20 1.91 Å; hydrogen bond O23-H···O21 2.05 Å    0.000
2          C2-C3-C4-N5 -120°; C3-C4-N5-S6 68°; C4-N5-S6-O7 169°; N5-S6-C9-C10 136°; C15-C16-O17-H35 165°; hydrogen bond O17-H···N20 1.88 Å; hydrogen bond O21-H···O24 1.84 Å   0.011
3          C2-C3-C4-N5 74°; C3-C4-N5-S6 -160°; C4-N5-S6-O7 -42°; N5-S6-C9-C10 -105°; C15-C16-O17-H35 -6°; hydrogen bond O23-H···O21 1.93 Å                                     0.023
4          C2-C3-C4-N5 79°; C3-C4-N5-S6 -174°; C4-N5-S6-O7 -176°; N5-S6-C9-C10 124°; C15-C16-O17-H35 165°; hydrogen bond O17-H···N20 1.85 Å; hydrogen bond O21-H···O24 1.86 Å  0.030
5          C2-C3-C4-N5 -79°; C3-C4-N5-S6 167°; C4-N5-S6-O7 -51°; N5-S6-C9-C10 -122°; C15-C16-O17-H35 0°; hydrogen bond O21-H···O24 1.83 Å                                      0.195